**Isomers (computed, gas phase, 298.15 K)**

C7H9NO (±0.8 kJ/mol)

| isomer | ΔH relative to the lowest isomer listed (kJ/mol) |
| --- | --- |
| C=CC(=C)/C=C/C(N)=O | 0.0 |
| C=CC(=C)/C=C\C(N)=O | 13.2 |

C16H26BrN3O2Si (±1.4 kJ/mol)

| isomer | ΔH relative to the lowest isomer listed (kJ/mol) |
| --- | --- |
| CC(=O)C[Si](C)(C)[C@H]1C[C@H](Cc2nnc(Br)o2)[C@H]2CCC[C@H]2N1 | 0.0 |
| CC(=O)C[Si](C)(C)[C@H]1C[C@@H](Cc2nnc(Br)o2)[C@H]2CCC[C@H]2N1 | 0.6 |
| CC(=O)C[Si](C)(C)[C@H]1C[C@H](Cc2nnc(Br)o2)[C@@H]2CCC[C@H]2N1 | 12.4 |
| CC(=O)C[Si](C)(C)[C@H]1C[C@H](Cc2nnc(Br)o2)[C@H]2CCC[C@@H]2N1 | 13.3 |

C11H16N2OS (±1 kJ/mol)

| isomer | ΔH relative to the lowest isomer listed (kJ/mol) |
| --- | --- |
| OC[C@]12CCNC[C@H]1c1nscc1CC2 | 0.0 |
| OC[C@]12CCNC[C@@H]1c1nscc1CC2 | 5.6 |

C8H6N2O2 (±2 kJ/mol)

| isomer | ΔH relative to the lowest isomer listed (kJ/mol) |
| --- | --- |
| Cc1ccnc(C(=O)O)c1C#N | 0.0 |
| CC(=O)Oc1ncccc1C#N | 34.6 |
| COC(=O)c1cccnc1C#N | 67.8 |
| C#CC[C@H]1C(=O)NC(=O)[C@@H]1C#N | 139.1 |
| CC#Cc1cccnc1[N+](=O)[O-] | 460.6 |

C11H13NO2S (±3 kJ/mol)

| isomer | ΔH relative to the lowest isomer listed (kJ/mol) |
| --- | --- |
| CSc1cccc(C(=O)CNC(C)=O)c1 | 0.0 |
| CSC(=O)CCC(=O)c1ccc(N)cc1 | 3.3 |
| CS[C@H](NC(=O)c1ccccc1)C(C)=O | 5.2 |
| CC(=O)N[C@H]1CC[C@H](c2cccs2)C1=O | 14.0 |

C10H16N4O2 (±3 kJ/mol)

| isomer | ΔH relative to the lowest isomer listed (kJ/mol) |
| --- | --- |
| CC(=O)N(c1ncc(O)c(N)n1)C(C)(C)C | 0.0 |
| O=C(c1nnc[nH]1)N(CO)C1CCCCC1 | 54.9 |
| NC(=O)[C@H]1CCC[C@H]([C@@H](O)c2cnn[nH]2)C1 | 78.2 |
| O=C(c1nnc[nH]1)N1CCC(CCO)CC1 | 87.1 |
| CC(C)(C)c1c(C(=O)O)nnc(N)c1CN | 114.5 |
| C[C@H]1CCCC[C@@H]1NC(=O)Nc1cnno1 | 140.7 |
| CC(=O)N[C@H]1[C@@H](C)Cc2nnoc2[C@H]1CN | 153.1 |
| CO[C@@H]1CN[C@H](C(=O)Cc2c[nH]cn2)NC1 | 164.0 |
| CN(C)[C@H]1CCC[C@H]1NC(=O)c1cnno1 | 245.6 |
| CCCC[C@]1(C(=O)OCN)Cc2n[nH]nc21 | 295.7 |
| C=C[C@H]1COCCC[C@@H]1[C@@H](O)n1ncnn1 | 304.6 |
| CC(C)(CC[C@H](O)/C=N/O)c1cnncn1 | 341.8 |

C12H11N5O4S2 (±4 kJ/mol)

| isomer | ΔH relative to the lowest isomer listed (kJ/mol) |
| --- | --- |
| C=C[C@H]1NCN[C@@H]1OC(=O)c1nc(C(=O)Oc2cnsn2)cs1 | 0.0 |
| CS(=O)(=O)c1ccc(S(N)(=O)=O)cc1Nc1cc(C#N)cnn1 | 63.0 |

C12H14BrNO2 (±3 kJ/mol)

| isomer | ΔH relative to the lowest isomer listed (kJ/mol) |
| --- | --- |
| O=CCNC(=O)[C@H](Br)CCc1ccccc1 | 0.0 |
| O=C[C@H](CCc1ccccc1)C(=O)NCBr | 1.6 |
| O=[N+]([O-])c1ccc([C@@H]2CC[C@H](Br)CC2)cc1 | 221.4 |
| O=[N+]([O-])c1ccc(CC[C@H](Br)C2CC2)cc1 | 327.4 |